# Geometry (calculated, gas phase, Å, at the energy minimum)

## C=C[C@@H](Oc1ccccc1)S/C=C/OC(F)(F)F, C12H11F3O2S

Rotational constants (GHz): 0.987, 0.132, 0.131

29
C=C[C@@H](Oc1ccccc1)S/C=C/OC(F)(F)F C12H11F3O2S
H -1.6336 0.1343 -3.8211
H -1.6017 2.1012 -0.4597
H 2.9377 0.5816 5.0959
C 1.1728 1.3974 2.3087
C 2.3157 -0.7122 2.0239
C 2.8320 -0.6064 3.3053
H -2.7940 0.4342 0.8646
H 0.1591 -1.4590 -1.8763
H 3.4753 -1.3876 3.6846
C -0.2164 -0.5937 -2.4052
H 0.8752 2.1004 -0.1911
C 0.3662 1.1532 -0.3953
F -3.8650 -1.2836 -3.6526
C -2.8860 -1.9474 -4.2675
C 1.4878 0.2926 1.5256
C -1.0860 1.2419 -0.0490
H 0.5052 2.1653 1.9493
C 1.7066 1.4928 3.5934
O -1.7436 -1.9467 -3.5509
S 0.5934 0.9421 -2.1895
O 1.0294 0.0887 0.2502
C -1.2148 -0.6980 -3.2748
C 2.5327 0.4997 4.0981
F -2.7274 -1.3841 -5.4662
F -3.2591 -3.1985 -4.4336
H 2.5444 -1.5574 1.3910
H -1.2280 -0.5329 1.0731
H 1.4596 2.3520 4.2007
C -1.7375 0.3300 0.6682

## NN[C@@H]1CC[C@@H](S(=O)(=O)N[C@@H]2CCSC2)C1, C9H19N3O2S2

Rotational constants (GHz): 0.799, 0.205, 0.190

35
NN[C@@H]1CC[C@@H](S(=O)(=O)N[C@@H]2CCSC2)C1 C9H19N3O2S2
H 0.5060 1.4805 1.8410
S -0.8039 -1.1941 0.0828
H 3.2497 -2.2500 0.7100
H -3.2333 2.7245 1.1128
H 0.7113 -3.1355 -2.0284
N 0.7428 -1.6478 0.3958
H -2.8684 4.1325 -0.6338
O -1.6030 -1.8142 1.0962
C -0.4338 0.9355 1.8158
C 3.1244 -1.6154 -0.1676
H -2.9342 0.4577 0.3287
C -2.1453 1.1594 0.0528
H 3.3748 -0.5919 0.0999
H -0.3293 0.0549 2.4456
C -0.7657 0.5534 0.3583
S 4.2051 -2.1867 -1.5114
H 3.1689 -3.9743 -2.7595
H 2.6219 -2.3902 -3.3253
O -1.1040 -1.3929 -1.3038
H -2.3575 1.2198 2.7807
H -0.0161 0.9364 -0.3326
H 1.7606 -3.8727 -0.8040
H -2.2675 1.4062 -0.9990
C -1.6050 1.8211 2.2714
C 1.7019 -1.7355 -0.7014
C -2.2024 2.3683 0.9798
H -1.2926 2.6118 2.9538
C 2.8447 -2.9869 -2.4432
N -1.3327 3.4251 0.4715
H -1.5732 3.6239 -1.4896
N -1.8512 4.1228 -0.6565
C 1.6560 -3.0346 -1.4979
H 0.7463 -2.4287 1.0385
H -1.1970 4.1188 1.1943
H 1.5014 -0.9014 -1.3761

## NN[C@@H]1CC[C@@H](S(=O)(=O)N[C@H]2CCSC2)C1, C9H19N3O2S2

Rotational constants (GHz): 0.835, 0.226, 0.198

35
NN[C@@H]1CC[C@@H](S(=O)(=O)N[C@H]2CCSC2)C1 C9H19N3O2S2
C 1.3205 1.6019 1.5114
O -1.9579 -0.2496 1.3385
H 3.4469 1.7955 1.8187
H 1.4134 2.0342 0.5154
N 0.3849 0.4804 1.4292
H -2.8278 0.5334 -1.3023
O -1.3641 2.0159 0.4965
H 0.3128 -0.0872 2.2638
S -1.0505 0.6284 0.6627
H 0.0382 0.6269 -1.3719
C 0.9167 2.6580 2.5382
H -0.0907 3.0231 2.3544
N 0.9072 -2.5427 -3.5433
H -1.8088 0.5286 -2.7347
C -0.2676 -1.4941 -0.9043
H -2.9378 -1.8708 -1.2469
C -0.7249 -0.0266 -0.9524
H 2.9190 0.1208 1.5422
C -2.3453 -1.4642 -2.0663
C 2.6583 1.0693 2.0048
H 1.6123 3.4947 2.4571
C -0.9850 -2.1505 -2.0806
H -2.9015 -1.6133 -2.9922
S 2.4392 0.8223 3.7973
H 1.6600 -2.0302 -3.1063
H -0.9067 -2.0496 -4.1069
N -0.3022 -1.8218 -3.3289
H 1.2560 2.7346 4.6918
C 1.0467 2.0075 3.9125
H 0.8622 -3.4558 -3.0967
H -1.0644 -3.2381 -1.9435
H -0.6015 -1.9589 0.0238
C -2.0173 0.0085 -1.8038
H 0.1452 1.4606 4.1818
H 0.8146 -1.5913 -0.9591